**Conformers (computed, gas phase, atoms numbered as in the SMILES, hydrogens last, machine-learned potential, ±0.1 kcal/mol)**

CC(=O)Nc1c(CCCc2nnon2)nnc(C)c1B(O)O:

conformer  shape                                                                                      relative energy (kcal/mol)
1          C1-C2-N4-C5 179°; C2-N4-C5-C6 -178°; C5-C6-C7-C8 -83°; C6-C7-C8-C9 179°; C7-C8-C9-C10 63°  0.00
2          C1-C2-N4-C5 27°; C2-N4-C5-C6 84°; C5-C6-C7-C8 85°; C6-C7-C8-C9 -172°; C7-C8-C9-C10 -66°    2.51
3          C1-C2-N4-C5 -177°; C2-N4-C5-C6 64°; C5-C6-C7-C8 65°; C6-C7-C8-C9 -174°; C7-C8-C9-C10 167°  2.62

CC(=O)O[C@@](N)(C#N)CCc1ccccc1:

conformer  shape                                                                                                                         relative energy (kcal/mol)
1          C1-C2-O4-C5 179°; C2-O4-C5-N6 -59°; O4-C5-N6-H20 -65°; O4-C5-C9-C10 49°; C5-C9-C10-C11 61°; hydrogen bond N6-H···O3 2.24 Å    0.00
2          C1-C2-O4-C5 179°; C2-O4-C5-N6 61°; O4-C5-N6-H20 -65°; O4-C5-C9-C10 -46°; C5-C9-C10-C11 -178°; hydrogen bond N6-H···O3 2.30 Å  0.12
3          C1-C2-O4-C5 -177°; C2-O4-C5-N6 -64°; O4-C5-N6-H20 74°; O4-C5-C9-C10 -71°; C5-C9-C10-C11 61°; hydrogen bond N6-H···O3 2.25 Å   0.23
4          C1-C2-O4-C5 177°; C2-O4-C5-N6 -56°; O4-C5-N6-H20 63°; O4-C5-C9-C10 75°; C5-C9-C10-C11 -61°; hydrogen bond N6-H···O3 2.22 Å    0.39
5          C1-C2-O4-C5 -176°; C2-O4-C5-N6 -59°; O4-C5-N6-H20 -63°; O4-C5-C9-C10 173°; C5-C9-C10-C11 64°; hydrogen bond N6-H···O3 2.22 Å  1.11